Relaxed molecules: computed positions (Å); atoms in the order of the SMILES, hydrogens last

N=CCBr:

atom,x (Å),y (Å),z (Å)
N1,-0.300,-1.554,-0.140
C2,-0.458,-0.334,0.175
C3,0.678,0.618,0.030
Br4,0.169,2.024,-1.218
H5,-1.157,-2.079,0.020
H6,-1.393,0.083,0.552
H7,0.912,1.125,0.961
H8,1.549,0.118,-0.379

Bonds of each atom but hydrogen, with their lengths:
N1: C2 1.270, H5 1.018
C2: N1 1.270, C3 1.489, H6 1.091
C3: C2 1.489, Br4 1.948, H7 1.086, H8 1.084
Br4: C3 1.948

Angles: N1–C2–C3 120°, C2–C3–Br4 109°

[N-]=[N+]=C/C=C\C(F)(F)F:

atom,x (Å),y (Å),z (Å)
N1,-0.017,2.782,-2.490
N2,0.026,1.835,-1.866
C3,0.076,0.744,-1.146
C4,-0.132,0.850,0.268
C5,-0.128,-0.151,1.163
C6,0.081,-1.583,0.815
F7,0.411,-2.294,1.897
F8,-1.021,-2.151,0.295
F9,1.056,-1.765,-0.092
H10,0.279,-0.161,-1.691
H11,-0.317,1.850,0.641
H12,-0.314,0.045,2.207

Bonds of each atom but hydrogen, with their lengths:
N1: N2 1.135
N2: N1 1.135, C3 1.308
C3: N2 1.308, C4 1.433, H10 1.076
C4: C3 1.433, C5 1.343, H11 1.083
C5: C4 1.343, C6 1.488, H12 1.078
C6: C5 1.488, F7 1.336, F8 1.344, F9 1.344
F7: C6 1.336
F8: C6 1.344
F9: C6 1.344

Angles: N1–N2–C3 180°, N2–C3–C4 118°, C3–C4–C5 127°, C4–C5–C6 124°, C5–C6–F7 111°, C5–C6–F8 112°, C5–C6–F9 113°, F7–C6–F8 107°, F7–C6–F9 107°, F8–C6–F9 106°

C4=C5 Z: C3 and C6 on the same side